Calculated forces (kcal/mol/Å, ±0.2) and positions (Å), distorted molecules. Atoms in the order of the SMILES, hydrogens last

CS(=O)(=O)c1ccncn1

Energy above the relaxed shape: 129.0 kcal/mol

atom	Fx (kcal/mol/Å)	Fy (kcal/mol/Å)	Fz (kcal/mol/Å)	x (Å)	y (Å)	z (Å)
C1	115.3	53.5	-119.7	-1.923	-1.681	0.763
S2	58.0	-214.0	-348.5	-1.821	0.179	0.264
O3	-69.2	173.9	205.3	-2.079	1.049	1.206
O4	5.4	4.0	94.1	-2.391	0.219	-1.155
C5	33.0	97.3	113.2	-0.072	0.471	-0.234
C6	181.5	-181.7	-156.4	0.595	1.610	0.368
C7	-94.8	92.3	21.3	2.140	1.622	0.049
N8	64.1	39.4	32.9	2.711	0.667	-0.643
C9	-56.6	37.8	-38.7	2.057	-0.442	-0.818
N10	19.4	-177.7	-67.9	0.736	-0.364	-0.655
H11	11.0	-23.2	69.0	-1.229	-1.608	1.512
H12	-96.3	-24.4	21.3	-2.875	-1.894	0.577
H13	-22.3	38.1	42.6	-1.365	-2.255	-0.136
H14	-114.3	170.7	121.0	0.068	2.203	0.811
H15	-20.4	-74.0	-8.5	2.652	2.715	0.230
H16	-13.7	-12.0	18.9	2.554	-1.153	-1.483

C=NC(=O)CC(=O)OC

Energy above the relaxed shape: 79.6 kcal/mol

atom	Fx (kcal/mol/Å)	Fy (kcal/mol/Å)	Fz (kcal/mol/Å)	x (Å)	y (Å)	z (Å)
C1	39.2	21.8	-86.3	2.294	-1.756	0.351
N2	-58.2	50.7	115.5	1.674	-1.226	1.253
C3	17.8	82.3	-78.2	1.412	0.134	1.441
O4	-7.1	-60.0	22.7	2.252	1.063	1.420
C5	-56.2	-202.1	-3.4	0.000	0.674	1.221
C6	-115.7	76.6	222.5	-0.526	0.422	-0.255
O7	218.5	-106.5	-237.6	0.070	0.078	-1.100
O8	-42.4	41.3	150.1	-1.789	0.642	-0.467
C9	-34.9	164.9	-42.0	-2.308	0.531	-1.681
H10	3.2	-60.7	26.9	2.552	-0.971	-0.522
H11	7.5	13.9	-25.2	2.481	-2.832	0.516
H12	-7.5	120.5	36.8	-0.239	1.577	1.488
H13	29.8	34.4	-38.4	-0.719	-0.020	1.916
H14	-32.3	-44.6	11.2	-1.734	1.340	-2.331
H15	7.2	-115.5	-59.8	-2.177	-0.389	-1.963
H16	31.0	-17.0	-14.9	-3.388	0.867	-1.550

C#CC[C@H](C[SiH3])OC(C)=O

Energy above the relaxed shape: 46.2 kcal/mol

atom	Fx (kcal/mol/Å)	Fy (kcal/mol/Å)	Fz (kcal/mol/Å)	x (Å)	y (Å)	z (Å)
C1	-0.5	0.5	0.4	1.868	-1.840	-2.972
C2	-1.3	-0.2	1.9	1.264	-0.950	-2.429
C3	0.0	3.5	0.3	0.537	0.111	-1.737
C4	15.6	-4.4	-3.0	0.269	-0.251	-0.276
C5	-3.4	2.8	0.8	-0.614	-1.470	-0.104
Si6	0.3	-2.5	1.6	-1.094	-1.786	1.683
O7	-94.4	-61.2	-17.1	-0.430	0.849	0.345
C8	328.4	-2.2	-50.3	0.088	1.881	0.779
C9	-72.6	49.0	35.7	-0.521	2.941	1.401
O10	-159.3	1.7	23.9	1.519	1.947	0.596
H11	0.4	-0.3	-0.3	2.403	-2.614	-3.461
H12	0.0	0.1	1.8	1.120	1.031	-1.770
H13	-0.5	-0.4	-0.7	-0.418	0.293	-2.233
H14	-1.6	4.1	0.7	1.221	-0.382	0.239
H15	-0.2	-0.5	-0.2	-1.518	-1.357	-0.709
H16	0.9	1.4	0.2	-0.081	-2.339	-0.493
H17	-0.2	0.2	-0.3	0.090	-1.594	2.547
H18	-0.2	0.6	-0.2	-2.163	-0.875	2.129
H19	-0.1	0.4	-0.3	-1.572	-3.176	1.828
H20	-9.1	8.5	4.7	-1.255	3.309	0.687
H21	7.2	-9.6	-5.9	0.109	3.753	1.742
H22	-9.3	8.4	6.2	-1.064	2.505	2.237

C=C[C@H]1CC[C@@H](NC(C)=O)C1

Energy above the relaxed shape: 7.4 kcal/mol

atom	Fx (kcal/mol/Å)	Fy (kcal/mol/Å)	Fz (kcal/mol/Å)	x (Å)	y (Å)	z (Å)
C1	3.3	12.1	18.6	0.530	1.203	3.896
C2	-17.5	-1.5	-16.5	-0.219	0.772	2.899
C3	6.3	-35.7	32.9	0.303	0.024	1.714
C4	69.6	-0.1	9.5	-0.407	-1.411	1.588
C5	-0.7	41.0	-25.7	-0.424	-1.723	0.110
C6	20.1	-47.1	0.5	0.271	-0.465	-0.570
N7	-28.0	-12.0	-0.4	-0.188	-0.268	-1.911
C8	-2.9	8.2	-28.0	0.516	0.473	-2.778
C9	11.0	8.3	26.2	-0.136	0.662	-4.169
O10	0.2	3.0	-4.1	1.596	0.956	-2.485
C11	-8.9	42.9	-9.4	0.023	0.639	0.393
H12	0.5	-3.4	-3.1	0.111	1.764	4.727
H13	4.2	-2.2	-1.1	1.595	1.044	3.917
H14	13.1	-2.8	0.0	-1.305	0.975	2.903
H15	-20.8	4.0	-6.1	1.405	-0.142	1.864
H16	-39.8	2.3	15.5	-1.357	-1.362	2.008
H17	-12.0	16.0	-9.7	0.177	-2.173	2.167
H18	-6.6	-5.1	0.9	-1.440	-1.714	-0.277
H19	7.9	-12.7	-0.7	0.036	-2.637	-0.196
H20	-17.4	5.0	3.7	1.370	-0.657	-0.645
H21	14.8	6.8	3.8	-1.103	-0.629	-2.181
H22	0.3	-0.8	0.2	-0.390	1.714	-4.286
H23	-9.0	-6.0	1.0	-1.014	0.062	-4.320
H24	9.9	-2.3	-9.9	0.594	0.408	-4.908
H25	9.5	-3.6	0.1	-1.046	0.942	0.344
H26	-7.2	-14.3	2.1	0.624	1.551	0.185

Nc1ccc(CBC(=O)O)cc1

Energy above the relaxed shape: 42.8 kcal/mol

atom	Fx (kcal/mol/Å)	Fy (kcal/mol/Å)	Fz (kcal/mol/Å)	x (Å)	y (Å)	z (Å)
N1	-3.4	-0.9	-0.7	2.336	2.754	0.384
C2	26.0	-15.5	-3.2	1.539	1.623	0.456
C3	-4.5	30.1	-0.3	2.107	0.347	0.392
C4	94.8	-63.1	-14.2	1.311	-0.777	0.518
C5	-127.9	234.3	16.2	0.041	-0.932	0.728
C6	-17.0	-83.9	13.8	-0.933	-1.925	0.871
B7	2.3	-3.2	-11.1	-0.991	-1.851	-0.665
C8	1.7	3.7	0.8	-2.209	-1.055	-1.343
O9	-0.2	-1.2	0.1	-3.134	-0.535	-0.755
O10	0.6	-1.0	0.9	-2.159	-1.038	-2.698
C11	42.4	-55.5	-4.7	-0.632	0.610	0.771
C12	-25.2	-23.4	4.1	0.156	1.739	0.645
H13	-0.1	-0.1	0.8	3.219	2.633	-0.081
H14	-0.3	0.5	0.1	1.865	3.597	0.104
H15	-2.4	-1.5	0.2	3.174	0.242	0.243
H16	23.5	-1.8	-3.6	1.763	-1.759	0.461
H17	6.8	8.7	1.9	-1.853	-1.710	1.402
H18	-12.9	-20.0	-2.3	-0.374	-2.739	1.318
H19	-1.8	-3.0	0.4	-0.162	-2.342	-1.359
H20	-0.4	0.1	0.0	-2.954	-0.571	-2.988
H21	-0.7	-4.3	0.6	-1.701	0.710	0.894
H22	-1.3	1.2	0.3	-0.295	2.720	0.690

O=[N+]([O-])C=C=C[C@H]1CO1

Energy above the relaxed shape: 23.8 kcal/mol

atom	Fx (kcal/mol/Å)	Fy (kcal/mol/Å)	Fz (kcal/mol/Å)	x (Å)	y (Å)	z (Å)
O1	18.6	6.8	-51.1	-2.815	-0.676	0.662
N2	-33.1	15.7	18.8	-2.224	-0.802	1.701
O3	-28.1	-35.0	62.8	-2.800	-1.157	2.690
C4	30.8	50.0	-158.0	-0.917	-0.378	2.017
C5	-52.2	-52.8	88.3	-0.223	0.220	1.028
C6	61.3	63.6	-83.2	0.425	0.700	0.066
C7	-56.0	-66.8	-9.4	1.281	-0.055	-0.927
C8	-19.6	3.2	36.0	1.387	0.408	-2.381
O9	67.8	31.4	6.6	2.394	0.507	-1.414
H10	27.5	-17.3	92.6	-0.604	-0.534	2.936
H11	-7.7	-30.5	12.2	0.467	1.814	-0.156
H12	-3.1	41.4	5.0	1.324	-1.200	-0.822
H13	0.5	-11.4	-10.2	0.938	1.378	-2.594
H14	-6.7	1.5	-10.5	1.592	-0.351	-3.111

CN(C)CC(=O)C(=O)Cc1cccs1

Energy above the relaxed shape: 3.7 kcal/mol

atom	Fx (kcal/mol/Å)	Fy (kcal/mol/Å)	Fz (kcal/mol/Å)	x (Å)	y (Å)	z (Å)
C1	0.5	0.3	-0.8	-1.673	-0.743	-2.521
N2	-0.5	0.4	0.1	-1.145	-0.312	-1.240
C3	0.8	0.1	0.7	-1.071	-1.423	-0.306
C4	-0.3	-0.4	-0.4	-1.920	0.783	-0.685
C5	0.8	0.4	0.5	-1.052	1.505	0.313
O6	-0.3	-0.1	0.3	-1.318	1.674	1.480
C7	2.8	1.4	-2.5	0.249	2.092	-0.254
O8	-0.9	-0.4	0.6	0.231	2.643	-1.329
C9	41.3	24.9	-25.1	1.467	2.013	0.640
C10	1.5	1.5	-1.8	1.801	0.594	0.987
C11	-0.2	0.6	0.7	1.547	-0.066	2.158
C12	0.0	-1.4	0.6	1.966	-1.423	2.131
C13	-0.1	0.9	0.1	2.525	-1.770	0.934
S14	0.0	0.0	-0.1	2.542	-0.453	-0.158
H15	-0.2	-0.1	0.1	-2.703	-1.122	-2.445
H16	-0.1	0.2	0.2	-1.045	-1.539	-2.918
H17	-0.1	-0.4	0.4	-1.656	0.090	-3.222
H18	0.0	-0.1	-0.1	-0.414	-2.190	-0.711
H19	-0.1	-0.1	-0.5	-0.653	-1.091	0.644
H20	-0.4	-0.2	0.1	-2.059	-1.868	-0.115
H21	0.1	0.0	-0.1	-2.154	1.488	-1.484
H22	0.2	0.0	-0.1	-2.851	0.467	-0.196
H23	1.6	0.8	-0.9	1.235	2.545	1.564
H24	-46.3	-28.2	28.4	2.367	2.570	0.082
H25	-0.1	0.1	0.1	1.071	0.411	3.002
H26	0.0	0.4	-0.4	1.863	-2.106	2.960
H27	0.1	-0.6	0.0	2.935	-2.721	0.640

CSCC(=O)OCC#N

Energy above the relaxed shape: 32.5 kcal/mol

atom	Fx (kcal/mol/Å)	Fy (kcal/mol/Å)	Fz (kcal/mol/Å)	x (Å)	y (Å)	z (Å)
C1	0.7	0.1	0.2	1.554	1.377	1.419
S2	-0.6	-0.9	1.4	0.490	2.154	0.191
C3	7.7	-12.0	4.9	0.732	1.010	-1.190
C4	68.4	-128.1	66.4	0.163	-0.328	-0.833
O5	-107.2	153.6	-85.0	0.896	-1.414	-0.230
O6	35.3	-6.9	10.4	-1.167	-0.389	-1.093
C7	-3.9	-6.4	3.1	-1.797	-1.572	-0.614
C8	0.7	0.6	2.1	-1.951	-1.535	0.845
N9	-0.2	-0.1	-2.8	-2.090	-1.501	1.993
H10	-0.1	0.0	-0.2	2.581	1.332	1.063
H11	-0.2	0.7	0.4	1.507	2.011	2.300
H12	-0.2	-0.5	-0.8	1.203	0.381	1.673
H13	-0.2	0.3	0.1	1.791	0.902	-1.412
H14	-1.1	-2.2	0.2	0.206	1.441	-2.039
H15	-0.5	0.9	-0.5	-2.775	-1.598	-1.082
H16	1.4	1.0	-0.1	-1.222	-2.453	-0.888